Computed tautomeric equilibria (gas phase, 298.15 K, ±0.02 eV)

tautomer A: tautomer B | ΔH (A to B) (eV) | ΔG (A to B) (eV)
CC(=O)NC1CCOC1SC(N)=O: CC(O)=NC1CCOC1SC(N)=O | 0.362 | 0.410
CC(=O)NC1CCOC1SC(N)=O: CC(O)=NC1CCOC1SC(=N)O | 1.248 | 1.295
CC(=O)NC1CCOC1SC(N)=O: C=C(O)NC1CCOC1SC(=N)O | 1.692 | 1.745
CC(=O)NC1CCOC1SC(N)=O: C=C(O)NC1CCOC1SC(N)=O | 1.144 | 1.189
Nc1ccc(C(=O)O)s1: N=C1CC=C(C(=O)O)S1 | 0.517 | 0.509
Nc1ccc(C(=O)O)s1: N=C1C=CC(C(=O)O)S1 | 0.525 | 0.526
Nc1ccc(C(=O)O)s1: N=C1C=CC(=C(O)O)S1 | 1.204 | 1.182
CCC(C)CCOC(C)=O: C=C(O)OCCC(C)CC | 1.099 | 1.119